Conformers, calculated (gas phase, atoms numbered as in the SMILES, hydrogens last, ±0.4 kJ/mol)

NC(=O)c1cc(CCO)cc2nc(N)cnc12

{"conformer": "1", "shape": "H18-N1-C2-O3 1°; N1-C2-C4-C5 -178°; C5-C6-C7-C8 -81°; C6-C7-C8-O9 -64°; C7-C8-O9-H25 61°; hydrogen bond N1-H···N16 1.95 Å", "energy_above_the_lowest_kj_per_mol": 0.00}
{"conformer": "2", "shape": "H18-N1-C2-O3 178°; N1-C2-C4-C5 -178°; C5-C6-C7-C8 -79°; C6-C7-C8-O9 -64°; C7-C8-O9-H25 61°; hydrogen bond N1-H···N16 1.95 Å", "energy_above_the_lowest_kj_per_mol": 0.00}
{"conformer": "3", "shape": "H18-N1-C2-O3 177°; N1-C2-C4-C5 -176°; C5-C6-C7-C8 -92°; C6-C7-C8-O9 65°; C7-C8-O9-H25 -60°; hydrogen bond N1-H···N16 1.95 Å", "energy_above_the_lowest_kj_per_mol": 3.10}
{"conformer": "4", "shape": "H18-N1-C2-O3 0°; N1-C2-C4-C5 -180°; C5-C6-C7-C8 75°; C6-C7-C8-O9 -179°; C7-C8-O9-H25 178°; hydrogen bond N1-H···N16 1.95 Å", "energy_above_the_lowest_kj_per_mol": 4.70}
{"conformer": "5", "shape": "H18-N1-C2-O3 1°; N1-C2-C4-C5 -178°; C5-C6-C7-C8 -79°; C6-C7-C8-O9 179°; C7-C8-O9-H25 -178°; hydrogen bond N1-H···N16 1.95 Å", "energy_above_the_lowest_kj_per_mol": 4.82}

NC(=O)c1cc(CCO)ccn1

{"conformer": "1", "shape": "H13-N1-C2-O3 -179°; N1-C2-C4-C5 179°; C5-C6-C7-C8 82°; C6-C7-C8-O9 63°; C7-C8-O9-H20 -67°", "energy_above_the_lowest_kj_per_mol": 0.00}
{"conformer": "2", "shape": "H13-N1-C2-O3 1°; N1-C2-C4-C5 -178°; C5-C6-C7-C8 -84°; C6-C7-C8-O9 -179°; C7-C8-O9-H20 -177°", "energy_above_the_lowest_kj_per_mol": 3.56}

NC(=O)c1cc(C/N=C\c2nn[nH]n2)nc(C(=O)C2CCC2)n1

{"conformer": "1", "shape": "H24-N1-C2-O3 -180°; N1-C2-C4-C5 -180°; C5-C6-C7-N8 -136°; C6-C7-N8-C9 -85°; N8-C9-C10-N11 -9°", "energy_above_the_lowest_kj_per_mol": 0.00}
{"conformer": "2", "shape": "H24-N1-C2-O3 1°; N1-C2-C4-C5 179°; C5-C6-C7-N8 -132°; C6-C7-N8-C9 -87°; N8-C9-C10-N11 168°", "energy_above_the_lowest_kj_per_mol": 1.05}
{"conformer": "3", "shape": "H24-N1-C2-O3 0°; N1-C2-C4-C5 -180°; C5-C6-C7-N8 -153°; C6-C7-N8-C9 -84°; N8-C9-C10-N11 3°", "energy_above_the_lowest_kj_per_mol": 1.31}
{"conformer": "4", "shape": "H24-N1-C2-O3 0°; N1-C2-C4-C5 180°; C5-C6-C7-N8 1°; C6-C7-N8-C9 -179°; N8-C9-C10-N11 -1°", "energy_above_the_lowest_kj_per_mol": 1.48}
{"conformer": "5", "shape": "H24-N1-C2-O3 0°; N1-C2-C4-C5 -179°; C5-C6-C7-N8 -6°; C6-C7-N8-C9 -83°; N8-C9-C10-N11 -172°", "energy_above_the_lowest_kj_per_mol": 8.07}

NC(=O)c1cc(CO)[nH]c1OC(F)(F)F

{"conformer": "1", "shape": "H16-N1-C2-O3 8°; N1-C2-C4-C5 176°; C5-C6-C7-O8 -132°; C6-C7-O8-H21 63°; N9-C10-O11-C12 73°", "energy_above_the_lowest_kj_per_mol": 0.00}
{"conformer": "2", "shape": "H16-N1-C2-O3 -168°; N1-C2-C4-C5 -175°; C5-C6-C7-O8 -127°; C6-C7-O8-H21 60°; N9-C10-O11-C12 -73°", "energy_above_the_lowest_kj_per_mol": 0.03}
{"conformer": "3", "shape": "H16-N1-C2-O3 -168°; N1-C2-C4-C5 -174°; C5-C6-C7-O8 -150°; C6-C7-O8-H21 -170°; N9-C10-O11-C12 -77°", "energy_above_the_lowest_kj_per_mol": 3.67}

NC(=O)c1cc(Cl)[nH]c1/C=N/O

{"conformer": "1", "shape": "H13-N1-C2-O3 -165°; N1-C2-C4-C5 6°; N8-C9-C10-N11 0°; C10-N11-O12-H18 -180°", "energy_above_the_lowest_kj_per_mol": 0.00}
{"conformer": "2", "shape": "H13-N1-C2-O3 152°; N1-C2-C4-C5 155°; N8-C9-C10-N11 -7°; C10-N11-O12-H18 180°", "energy_above_the_lowest_kj_per_mol": 9.67}
{"conformer": "3", "shape": "H13-N1-C2-O3 180°; N1-C2-C4-C5 180°; N8-C9-C10-N11 -179°; C10-N11-O12-H18 180°; hydrogen bond N1-H···N11 1.92 Å", "energy_above_the_lowest_kj_per_mol": 12.23}

NC(=O)c1cc(Cl)[nH]c1/C=N\O

{"conformer": "1", "shape": "H13-N1-C2-O3 -10°; N1-C2-C4-C5 12°; N8-C9-C10-N11 0°; C10-N11-O12-H18 180°; hydrogen bond N8-H···O12 2.00 Å", "energy_above_the_lowest_kj_per_mol": 0.00}
{"conformer": "2", "shape": "H13-N1-C2-O3 -153°; N1-C2-C4-C5 -154°; N8-C9-C10-N11 9°; C10-N11-O12-H18 -180°; hydrogen bond N8-H···O12 2.03 Å", "energy_above_the_lowest_kj_per_mol": 9.70}